**Conformers, computed (isolated molecules, atoms numbered as in the SMILES, hydrogens last, machine-learned potential, ±0.4 kJ/mol)**

**CC(=O)NCC[C@H](Br)C1CC1**

| conformer | shape | ΔE (kJ/mol) |
| --- | --- | --- |
| 1 | C1-C2-N4-C5 -179°; C2-N4-C5-C6 -75°; N4-C5-C6-C7 -49°; C5-C6-C7-Br8 -56°; C6-C7-C9-C10 -156° | 0.00 |
| 2 | C1-C2-N4-C5 -177°; C2-N4-C5-C6 -74°; N4-C5-C6-C7 -58°; C5-C6-C7-Br8 -65°; C6-C7-C9-C10 31° | 8.20 |

**SC/N=C/c1cccs1**

| conformer | shape | ΔE (kJ/mol) |
| --- | --- | --- |
| 1 | H10-S1-C2-N3 61°; S1-C2-N3-C4 111°; N3-C4-C5-C6 -179° | 0.00 |
| 2 | H10-S1-C2-N3 68°; S1-C2-N3-C4 -115°; N3-C4-C5-C6 180° | 1.10 |
| 3 | H10-S1-C2-N3 -60°; S1-C2-N3-C4 -109°; N3-C4-C5-C6 -1° | 6.18 |
| 4 | H10-S1-C2-N3 171°; S1-C2-N3-C4 110°; N3-C4-C5-C6 -180° | 7.31 |

**SC/N=C\c1cccs1**

| conformer | shape | ΔE (kJ/mol) |
| --- | --- | --- |
| 1 | H10-S1-C2-N3 55°; S1-C2-N3-C4 96°; N3-C4-C5-C6 -34° | 0.00 |
| 2 | H10-S1-C2-N3 58°; S1-C2-N3-C4 -95°; N3-C4-C5-C6 16° | 2.79 |
| 3 | H10-S1-C2-N3 -58°; S1-C2-N3-C4 -156°; N3-C4-C5-C6 -20° | 5.78 |
| 4 | H10-S1-C2-N3 -168°; S1-C2-N3-C4 -96°; N3-C4-C5-C6 29° | 6.52 |
| 5 | H10-S1-C2-N3 62°; S1-C2-N3-C4 -164°; N3-C4-C5-C6 -17° | 7.00 |

**C=C(CO/C=C/N)CC(=O)O**

| conformer | shape | ΔE (kJ/mol) |
| --- | --- | --- |
| 1 | C1-C2-C3-O4 -135°; C2-C3-O4-C5 -169°; C3-O4-C5-C6 -136°; C5-C6-N7-H18 -138°; C1-C2-C8-C9 -121° | 0.00 |
| 2 | C1-C2-C3-O4 -136°; C2-C3-O4-C5 -170°; C3-O4-C5-C6 -130°; C5-C6-N7-H18 139°; C1-C2-C8-C9 -122° | 0.85 |
| 3 | C1-C2-C3-O4 129°; C2-C3-O4-C5 -70°; C3-O4-C5-C6 -142°; C5-C6-N7-H18 139°; C1-C2-C8-C9 116° | 1.68 |
| 4 | C1-C2-C3-O4 6°; C2-C3-O4-C5 -178°; C3-O4-C5-C6 -2°; C5-C6-N7-H18 -131°; C1-C2-C8-C9 115° | 2.15 |
| 5 | C1-C2-C3-O4 -127°; C2-C3-O4-C5 -175°; C3-O4-C5-C6 0°; C5-C6-N7-H18 11°; C1-C2-C8-C9 81° | 3.32 |

**Cc1cccc(CCS)c1**

| conformer | shape | ΔE (kJ/mol) |
| --- | --- | --- |
| 1 | C5-C6-C7-C8 -74°; C6-C7-C8-S9 -66°; C7-C8-S9-H21 60° | 0.00 |
| 2 | C5-C6-C7-C8 105°; C6-C7-C8-S9 -66°; C7-C8-S9-H21 60° | 0.15 |
| 3 | C5-C6-C7-C8 -104°; C6-C7-C8-S9 66°; C7-C8-S9-H21 -60° | 0.17 |
| 4 | C5-C6-C7-C8 89°; C6-C7-C8-S9 179°; C7-C8-S9-H21 63° | 2.63 |
| 5 | C5-C6-C7-C8 -89°; C6-C7-C8-S9 179°; C7-C8-S9-H21 63° | 2.63 |

**CSCOC(=N)C[C@H]1CO1**

| conformer | shape | ΔE (kJ/mol) |
| --- | --- | --- |
| 1 | C1-S2-C3-O4 -70°; S2-C3-O4-C5 180°; C3-O4-C5-N6 3°; O4-C5-C7-C8 -159°; C5-C7-C8-C9 -143° | 0.00 |
| 2 | C1-S2-C3-O4 93°; S2-C3-O4-C5 -91°; C3-O4-C5-N6 2°; O4-C5-C7-C8 -158°; C5-C7-C8-C9 -142° | 0.15 |
| 3 | C1-S2-C3-O4 69°; S2-C3-O4-C5 -179°; C3-O4-C5-N6 -2°; O4-C5-C7-C8 -65°; C5-C7-C8-C9 94° | 2.57 |
| 4 | C1-S2-C3-O4 -70°; S2-C3-O4-C5 180°; C3-O4-C5-N6 0°; O4-C5-C7-C8 -70°; C5-C7-C8-C9 91° | 2.70 |
| 5 | C1-S2-C3-O4 -70°; S2-C3-O4-C5 -174°; C3-O4-C5-N6 0°; O4-C5-C7-C8 -61°; C5-C7-C8-C9 93° | 2.91 |